Bonds broken and formed, calculated (gas phase, 298.15 K, bond dissociation enthalpies in kJ/mol, ±2 kJ/mol)

NC(=O)CC=CC(=O)CS + C -> CCC(N)=O + C=CC(=O)CS; broken C-C in NC(=O)CC=CC(=O)CS 416, C-H in C 438; formed C-C in CCC(N)=O 362, C-H in C=CC(=O)CS 463; ΔH 854 - 825 = 29 kJ/mol

C=CC1(SC)CCCC1 + CCl -> CSC + C=CC1(Cl)CCCC1; broken S-C in C=CC1(SC)CCCC1 235, C-Cl in CCl 350; formed S-C in CSC 304, C-Cl in C=CC1(Cl)CCCC1 287; ΔH 585 - 591 = -6 kJ/mol

CC(C)(C)c1cnc(C(N)=O)cn1 + ClCl -> CC(C)(C)c1cnc(C(N)=O)c(Cl)n1 + Cl; broken C-H in CC(C)(C)c1cnc(C(N)=O)cn1 456, Cl-Cl in ClCl 242; formed C-Cl in CC(C)(C)c1cnc(C(N)=O)c(Cl)n1 371, H-Cl in Cl 431; ΔH 698 - 802 = -104 kJ/mol